**Calculated electron affinities of radicals (gas phase, 298.15 K, ±1.8 kJ/mol)**

{"radical": "N[C]([SiH3])C(=O)O", "anion": "N[C-]([SiH3])C(=O)O", "electron_affinity_kj_per_mol": 148}